A distorted molecule, calculated positions (Å) and forces (eV/Å, ±0.009). Atoms in the order of the SMILES, hydrogens last

# C[C@H]1COC(=O)[C@H]1C#N

Energy above the relaxed shape: 1.00 eV

atom	x (Å)	y (Å)	z (Å)	Fx (eV/Å)	Fy (eV/Å)	Fz (eV/Å)
C1	0.82	-1.54	0.35	2.65	-1.31	-1.72
C2	0.56	-0.29	-0.41	-1.19	2.87	0.70
C3	-0.73	-0.28	-1.22	-0.11	-0.67	3.85
O4	-1.10	1.06	-1.33	-1.66	0.25	-2.64
C5	-0.59	1.82	-0.40	-0.88	3.76	0.05
O6	-0.72	3.01	-0.25	-0.60	-0.41	-1.00
C7	0.18	1.07	0.48	4.95	-4.40	2.65
C8	-0.51	0.62	1.68	-0.74	0.38	0.58
N9	-1.11	0.31	2.63	0.47	0.00	-0.58
H10	1.81	-1.45	0.84	-0.59	-0.16	0.04
H11	0.98	-2.35	-0.44	-0.36	0.72	1.16
H12	0.09	-1.84	1.05	-0.86	-0.08	0.56
H13	1.41	0.05	-1.03	-0.20	-0.41	0.11
H14	-0.62	-0.76	-2.11	0.01	-0.75	-2.75
H15	-1.50	-0.83	-0.61	0.44	0.53	-0.64
H16	1.15	1.57	0.80	-1.31	-0.32	-0.37